Calculated positions (pm), a molecule relaxed and distorted. Atoms in the order of the SMILES, hydrogens last

CC[C@@H]1N[C@H]1[S@@](C)=O

544 zJ higher:
atom x y z
C1 -193.9 -156.7 186.1
C2 -167.4 -86.9 49.3
C3 -12.8 -66.0 14.8
N4 31.0 68.0 71.7
C5 3.5 55.5 -66.7
S6 159.3 14.4 -167.8
C7 206.3 186.4 -183.9
O8 259.2 -46.7 -75.5
H9 -125.4 -237.3 201.5
H10 -138.4 -73.7 278.4
H11 -281.4 -181.2 228.7
H12 -226.2 -1.3 50.9
H13 -220.9 -166.5 -18.0
H14 33.4 -145.2 14.6
H15 127.0 38.7 95.5
H16 -70.3 110.0 -116.1
H17 309.2 205.9 -232.7
H18 206.1 229.4 -91.2
H19 117.5 245.8 -244.8

Relaxed:
atom x y z
C1 -180.7 -151.5 196.5
C2 -169.9 -94.5 55.8
C3 -27.2 -65.3 19.6
N4 29.5 60.2 72.5
C5 8.7 45.0 -71.1
S6 156.8 21.6 -170.1
C7 196.6 196.1 -184.7
O8 256.3 -36.1 -75.7
H9 -125.6 -245.2 204.9
H10 -139.3 -81.4 268.8
H11 -284.4 -171.0 223.5
H12 -227.1 -1.9 48.6
H13 -211.6 -164.5 -16.9
H14 41.1 -149.8 19.3
H15 128.7 44.1 90.2
H16 -67.0 107.1 -117.5
H17 292.1 202.7 -236.2
H18 203.9 238.9 -84.9
H19 119.0 245.6 -243.0